**Conformers of CC(C)c1ccccc1Oc1ccncc1, calculated (isolated molecules, atoms numbered as in the SMILES, hydrogens last, ±0.004 eV)**

conformer: shape | energy above the lowest (eV)
1: C1-C2-C4-C5 101°; C8-C9-O10-C11 94°; C9-O10-C11-C12 178° | 0.000
2: C1-C2-C4-C5 61°; C8-C9-O10-C11 95°; C9-O10-C11-C12 177° | 0.003
3: C1-C2-C4-C5 83°; C8-C9-O10-C11 96°; C9-O10-C11-C12 177° | 0.009
4: C1-C2-C4-C5 114°; C8-C9-O10-C11 67°; C9-O10-C11-C12 -166° | 0.033